Calculated reaction energies (isolated molecules, 298.15 K, ±0.03 eV)

reaction	heat of reaction (eV)	Gibbs energy of reaction (eV)
CSCNc1cccc(CO)c1 + O[N+](=O)[O-] ⇌ CSCNc1cc(CO)ccc1[N+](=O)[O-] + O	-1.431	-1.352
CSCNc1cccc(CO)c1 + OO ⇌ CS(=O)CNc1cccc(CO)c1 + O	-2.262	-2.189
CSCNc1cccc(CO)c1 + ClCl ⇌ OCc1cccc(NCSCCl)c1 + Cl	-1.212	-1.157
CSCNc1cccc(CO)c1 + C ⇌ CO + CSCNc1cccc(C)c1	0.212	0.100
CSCNc1cccc(Cc2ccccc2)c1 + ClCl ⇌ CSCNc1ccc(Cl)c(Cc2ccccc2)c1 + Cl	-1.212	-1.203
CSCNc1cccc(Cc2ccccc2)c1 + O[N+](=O)[O-] ⇌ CSCNc1cccc(Cc2ccc([N+](=O)[O-])cc2)c1 + O	-1.280	-1.236
CSCNc1cccc(Cc2ccccc2)c1 + ClCl ⇌ CSCNc1cccc(Cc2ccc(Cl)cc2)c1 + Cl	-1.257	-1.231
CSCNc1cccc(Cc2ccccc2)c1 + O[N+](=O)[O-] ⇌ CSCNc1cccc(Cc2cccc([N+](=O)[O-])c2)c1 + O	-1.331	-1.255
CSCNc1cccc(Cl)c1 + OO ⇌ CS(=O)CNc1cccc(Cl)c1 + O	-2.283	-2.190
CSCNc1cccc(Cl)c1 + O[N+](=O)[O-] ⇌ CSCNc1cccc(Cl)c1[N+](=O)[O-] + O	-1.104	-1.011
CSCNc1cccc(Cl)c1 + O[N+](=O)[O-] ⇌ CSCNc1cc(Cl)cc([N+](=O)[O-])c1 + O	-1.302	-1.223
CSCNc1cccc(Cl)c1 + ClCl ⇌ ClCSCNc1cccc(Cl)c1 + Cl	-1.229	-1.181
CSCNc1cccc(F)c1 + OO ⇌ CS(=O)CNc1cccc(F)c1 + O	-2.287	-2.208
CSCNc1cccc(F)c1 + ClCl ⇌ CSCNc1cc(F)ccc1Cl + Cl	-1.322	-1.292
CSCNc1cccc(F)c1 + O[N+](=O)[O-] ⇌ CSCNc1cccc(F)c1[N+](=O)[O-] + O	-1.104	-1.026
CSCNc1cccc(F)c1 + O[N+](=O)[O-] ⇌ CSCNc1cc(F)ccc1[N+](=O)[O-] + O	-1.425	-1.348
CSCNc1cccc(N)c1 + OO ⇌ CS(=O)CNc1cccc(N)c1 + O	-2.297	-2.215
CSCNc1cccc(N)c1 + ClCl ⇌ CSCNc1cc(N)cc(Cl)c1 + Cl	-1.287	-1.261
CSCNc1cccc(N)c1 + ClCl ⇌ CSC(Cl)Nc1cccc(N)c1 + Cl	-1.342	-1.317
CSCNc1cccc(N)c1 + O[N+](=O)[O-] ⇌ CSCNc1cc(N)ccc1[N+](=O)[O-] + O	-1.532	-1.453
CSCNc1cccc(NC(C)=O)c1 + ClCl ⇌ CSCNc1ccc(Cl)c(NC(C)=O)c1 + Cl	-1.313	-1.281
CSCNc1cccc(NC(C)=O)c1 + OO ⇌ CC(=O)Nc1cccc(NCS(C)=O)c1 + O	-2.305	-2.219
CSCNc1cccc(NC(C)=O)c1 + O[N+](=O)[O-] ⇌ CSCNc1ccc([N+](=O)[O-])c(NC(C)=O)c1 + O	-1.464	-1.375